Dissociation curves, calculated (isolated molecules, molecules kept rigid in the shapes that they have in contact, zero with the same shapes far apart, from a machine-learned potential, ±0.4 kJ/mol):

**C/N=C/C[SiH3] and c1ccsc1 (thiophene), Si···C**

distance (Å)  interaction energy (kJ/mol)
3.54          -9.5
3.74          -16.1
3.94          -17.6
4.14          -16.7
4.34          -14.8
4.64          -11.6
4.94          -8.8
5.44          -5.4
5.94          -3.4
6.94          -1.4
7.94          -0.7
9.94          -0.2

**N[C@@H]1CCO1 and N (ammonia), C···N**

distance (Å)  interaction energy (kJ/mol)
2.86          -11.4
3.06          -22.8
3.26          -25.5
3.46          -24.1
3.66          -21.1
3.96          -16.2
4.26          -11.9
4.76          -7.1
5.26          -4.3
6.26          -1.7
7.26          -0.8
9.26          -0.2

**c1cc[nH+]cc1 (pyridinium) and Clc1ccccc1 (chlorobenzene), C···Cl**

distance (Å)  interaction energy (kJ/mol)
3.37          -38.0
3.57          -54.4
3.77          -58.3
3.97          -55.9
4.17          -50.9
4.47          -42.1
4.77          -34.0
5.27          -23.6
5.77          -16.5
6.77          -8.4
7.77          -4.2
9.77          -1.2

**S (hydrogen sulfide) and NC(N)=O (urea), S···H**

distance (Å)  interaction energy (kJ/mol)
2.26          -14.1
2.46          -22.2
2.66          -24.2
2.86          -23.0
3.06          -20.6
3.36          -16.3
3.66          -12.4
4.16          -7.8
4.66          -5.0
5.66          -2.2
6.66          -1.1
8.66          -0.4

**FC(F)(F)CS and c1cnc[nH]1, S···N**

distance (Å)  interaction energy (kJ/mol)
3.04          -18.0
3.24          -29.4
3.44          -32.0
3.64          -30.5
3.84          -27.3
4.14          -21.8
4.44          -17.0
4.94          -11.1
5.44          -7.4
6.44          -3.7
7.44          -2.1
9.44          -0.9

**c1ccncc1 (pyridine) and CF (fluoromethane), N···C**

distance (Å)  interaction energy (kJ/mol)
3.07          -4.6
3.27          -11.9
3.47          -13.6
3.67          -12.8
3.87          -11.1
4.17          -8.5
4.47          -6.4
4.97          -4.0
5.47          -2.6
6.47          -1.2
7.47          -0.7
9.47          -0.3